Calculated geometry and vibrations (isolated molecules, Å, at the energy minimum)

c1cc(/N=N/C2CCCCCCC2)c2[nH]cnc2c1, C15H20N4

Harmonic vibrations (cm^-1): 18, 45, 53, 102, 104, 124, 185, 195, 221, 228, 271, 283, 327, 332, 335, 371, 407, 425, 487, 488, 522, 568, 574, 596, 608, 632, 687, 692, 699, 720, 756, 761, 805, 818, 823, 837, 880, 881, 893, 927, 943, 954, 975, 984, 998, 1018, 1032, 1053, 1070, 1079, 1093, 1112, 1129, 1144, 1162, 1179, 1187, 1209, 1229, 1247, 1258, 1265, 1291, 1297, 1307, 1329, 1331, 1338, 1357, 1366, 1381, 1385, 1394, 1403, 1409, 1410, 1413, 1414, 1471, 1481, 1486, 1490, 1494, 1501, 1518, 1522, 1524, 1528, 1537, 1634, 1665, 3019, 3021, 3024, 3031, 3038, 3043, 3045, 3049, 3058, 3063, 3072, 3073, 3082, 3088, 3091, 3193, 3206, 3215, 3252, 3643
Zero-point energy: 211.6 kcal/mol
Entropy at 298.15 K (vibrations below 60 cm^-1 counted as 60): 529.6 J/(mol K)
Rotational constants (GHz): 0.724, 0.233, 0.206

39
C15H20N4
C -1.5669 3.8285 2.8470
C -1.6268 3.3279 1.5386
C -1.1175 2.0767 1.2169
N -1.2154 1.6515 -0.1266
N -0.6893 0.5363 -0.3441
C -0.7884 0.1299 -1.7482
C -1.3625 -1.2896 -1.8275
C -0.9120 -2.3246 -0.7928
C 0.5945 -2.5169 -0.6198
C 1.3685 -2.5842 -1.9436
C 2.3734 -1.4458 -2.1185
C 1.8626 -0.0466 -1.7732
C 0.5595 0.3947 -2.4502
C -0.5464 1.3354 2.2596
N 0.0319 0.0958 2.3143
C 0.4072 -0.1031 3.6149
N 0.1219 0.8990 4.4028
C -0.4857 1.8287 3.5721
C -1.0000 3.0915 3.8754
H -1.9730 4.8081 3.0524
H -2.0721 3.9104 0.7446
H -1.5057 0.7961 -2.2348
H -2.4475 -1.2051 -1.7359
H -1.1801 -1.6587 -2.8382
H -1.3538 -2.0749 0.1741
H -1.3559 -3.2783 -1.0894
H 0.9958 -1.6973 -0.0206
H 0.7593 -3.4230 -0.0354
H 1.9016 -3.5317 -2.0252
H 0.6656 -2.5708 -2.7778
H 2.7282 -1.4472 -3.1522
H 3.2488 -1.6441 -1.4947
H 2.6419 0.6586 -2.0668
H 1.7632 0.0700 -0.6933
H 0.4959 -0.0258 -3.4578
H 0.6046 1.4784 -2.5740
H 0.1366 -0.5070 1.5165
H 0.8908 -1.0139 3.9259
H -0.9532 3.4711 4.8856

COC(=O)[C@@](O)(CC(N)=O)OC, C6H11NO5

Harmonic vibrations (cm^-1): 29, 65, 78, 110, 123, 142, 164, 182, 212, 240, 278, 299, 352, 358, 388, 392, 490, 504, 523, 586, 619, 648, 707, 804, 844, 894, 936, 1006, 1036, 1074, 1123, 1138, 1183, 1185, 1194, 1221, 1235, 1260, 1299, 1332, 1422, 1453, 1470, 1476, 1487, 1498, 1506, 1506, 1519, 1633, 1763, 1788, 3022, 3069, 3080, 3102, 3139, 3155, 3158, 3186, 3605, 3708, 3745
Zero-point energy: 115.4 kcal/mol
Entropy at 298.15 K (vibrations below 60 cm^-1 counted as 60): 479.8 J/(mol K)
Rotational constants (GHz): 1.197, 0.842, 0.618

23
C6H11NO5
C 0.4063 0.5610 2.9319
O -0.1212 0.6393 1.6002
C 0.7129 0.2299 0.6592
O 1.8710 -0.0626 0.8309
C 0.0729 0.2486 -0.7423
O 0.9815 -0.3296 -1.6250
C -1.2409 -0.5096 -0.7995
C -1.0450 -1.9437 -0.3627
N -1.6260 -2.8847 -1.1478
O -0.4365 -2.2239 0.6542
O -0.2456 1.5654 -1.1044
C 0.8655 2.4480 -1.1366
H 1.2845 1.1937 3.0267
H 0.6702 -0.4691 3.1554
H -0.3903 0.9067 3.5794
H 1.7984 -0.4680 -1.1250
H -1.6108 -0.4318 -1.8203
H -1.9563 -0.0356 -0.1301
H -1.4444 -3.8480 -0.9305
H -1.9605 -2.6521 -2.0625
H 0.4903 3.3926 -1.5156
H 1.6440 2.0710 -1.7983
H 1.2800 2.6024 -0.1373

NS(=O)(=O)[C@@H]1CC[C@@H]1NC(=O)c1ccc2c(c1)CCN2, C13H17N3O3S

Harmonic vibrations (cm^-1): 15, 21, 52, 58, 90, 97, 132, 168, 189, 201, 207, 229, 253, 260, 314, 320, 333, 373, 393, 420, 457, 468, 481, 528, 538, 549, 568, 571, 589, 631, 653, 694, 715, 738, 741, 776, 780, 813, 848, 861, 883, 893, 907, 909, 942, 951, 961, 983, 984, 1017, 1059, 1064, 1078, 1086, 1101, 1117, 1130, 1170, 1185, 1194, 1197, 1210, 1232, 1241, 1259, 1271, 1280, 1286, 1302, 1304, 1320, 1323, 1332, 1361, 1387, 1406, 1453, 1474, 1484, 1489, 1503, 1518, 1533, 1554, 1588, 1635, 1664, 1716, 3008, 3045, 3084, 3088, 3108, 3113, 3118, 3120, 3142, 3154, 3177, 3189, 3209, 3532, 3603, 3620, 3650
Zero-point energy: 188.7 kcal/mol
Entropy at 298.15 K (vibrations below 60 cm^-1 counted as 60): 572.4 J/(mol K)
Rotational constants (GHz): 0.680, 0.155, 0.151

37
C13H17N3O3S
N -0.8037 0.5237 -2.9503
S 0.7599 0.5344 -3.4140
O 0.7582 0.6760 -4.8322
O 1.3768 -0.5925 -2.7810
C 1.4920 1.9967 -2.7340
C 3.0169 2.0461 -2.9984
C 3.2668 1.5497 -1.5559
C 1.8164 1.9197 -1.2079
N 1.0982 1.0285 -0.3459
C -0.0648 1.4301 0.2497
O -0.4803 2.5746 0.1279
C -0.8024 0.3935 1.0218
C -2.1239 0.6773 1.3718
C -2.8984 -0.2298 2.0850
C -2.3161 -1.4359 2.4571
C -0.9890 -1.7310 2.1240
C -0.2316 -0.8301 1.4072
C -0.6710 -3.1113 2.6394
C -1.7963 -3.3323 3.6616
N -2.8915 -2.5017 3.1383
H -1.3537 1.2584 -3.3702
H -0.9418 0.4346 -1.9534
H 0.8887 2.8357 -3.0740
H 3.3845 1.4248 -3.8101
H 3.3428 3.0714 -3.1555
H 4.0459 2.0384 -0.9775
H 3.4109 0.4718 -1.5363
H 1.7310 2.9215 -0.7950
H 1.2641 0.0449 -0.4789
H -2.5293 1.6347 1.0774
H -3.9220 0.0026 2.3440
H 0.8014 -1.0610 1.1808
H 0.3172 -3.1971 3.0851
H -0.7447 -3.8385 1.8282
H -1.4785 -2.9813 4.6484
H -2.1030 -4.3719 3.7387
H -3.6296 -2.2748 3.7842

NS(=O)(=O)[C@@H]1CC[C@H]1NC(=O)c1ccc2c(c1)CCN2, C13H17N3O3S

Harmonic vibrations (cm^-1): 20, 23, 51, 69, 89, 114, 145, 151, 187, 204, 208, 222, 248, 270, 291, 317, 364, 376, 391, 415, 418, 425, 472, 495, 529, 537, 564, 573, 595, 616, 653, 672, 713, 734, 768, 780, 788, 825, 833, 861, 895, 905, 930, 938, 941, 948, 952, 963, 986, 1023, 1060, 1086, 1097, 1100, 1115, 1129, 1143, 1171, 1186, 1194, 1200, 1215, 1224, 1242, 1263, 1267, 1276, 1285, 1288, 1305, 1321, 1325, 1332, 1362, 1385, 1406, 1456, 1473, 1488, 1489, 1507, 1519, 1535, 1557, 1583, 1636, 1665, 1706, 3010, 3046, 3055, 3094, 3101, 3114, 3116, 3122, 3135, 3163, 3174, 3196, 3201, 3452, 3603, 3623, 3656
Zero-point energy: 188.6 kcal/mol
Entropy at 298.15 K (vibrations below 60 cm^-1 counted as 60): 572.5 J/(mol K)
Rotational constants (GHz): 0.857, 0.128, 0.121

37
C13H17N3O3S
N -3.5198 0.7152 -0.4926
S -3.6881 2.3098 -0.8066
O -3.5362 2.5974 -2.2009
O -4.8630 2.7392 -0.1133
C -2.2545 2.9509 -0.0023
C -1.9089 4.4288 -0.2758
C -0.4204 4.0124 -0.3405
C -0.8828 2.5735 -0.6190
N -0.1131 1.5042 -0.0529
C -0.1691 0.2378 -0.5422
O -0.8964 -0.0470 -1.4889
C 0.6950 -0.7801 0.1124
C 1.2346 -0.6252 1.3902
C 2.0292 -1.6117 1.9686
C 2.2824 -2.7619 1.2328
C 1.7421 -2.9329 -0.0479
C 0.9440 -1.9594 -0.6045
C 2.1521 -4.2932 -0.5512
C 3.3226 -4.6366 0.3829
N 3.0052 -3.8882 1.6091
H -2.8724 0.2514 -1.1250
H -4.4214 0.2695 -0.4043
H -2.3194 2.7076 1.0562
H -2.2052 5.1462 0.4817
H -2.2817 4.7374 -1.2496
H 0.0465 4.0868 0.6427
H 0.2179 4.4835 -1.0825
H -1.0098 2.3945 -1.6855
H 0.5385 1.7184 0.6792
H 1.0164 0.2579 1.9762
H 2.4252 -1.4843 2.9663
H 0.5023 -2.0704 -1.5851
H 1.3336 -5.0025 -0.4143
H 2.4401 -4.3037 -1.5995
H 4.2637 -4.2883 -0.0537
H 3.4030 -5.7002 0.5911
H 3.7678 -3.7369 2.2488

C=C[C@@H](OC/C=C/CC#N)c1ccc(N)cc1, C14H16N2O

Harmonic vibrations (cm^-1): 37, 59, 67, 73, 85, 92, 116, 144, 188, 191, 212, 219, 283, 314, 323, 349, 366, 395, 403, 418, 457, 473, 513, 562, 573, 595, 650, 655, 708, 756, 804, 822, 833, 852, 864, 904, 932, 945, 947, 950, 974, 979, 990, 1003, 1020, 1034, 1078, 1104, 1105, 1128, 1151, 1161, 1194, 1228, 1235, 1285, 1286, 1311, 1312, 1320, 1330, 1358, 1360, 1362, 1371, 1410, 1448, 1468, 1475, 1498, 1556, 1632, 1660, 1681, 1693, 1726, 2297, 2966, 3029, 3051, 3077, 3105, 3146, 3156, 3157, 3160, 3169, 3174, 3176, 3191, 3256, 3544, 3643
Zero-point energy: 170.6 kcal/mol
Entropy at 298.15 K (vibrations below 60 cm^-1 counted as 60): 547.9 J/(mol K)
Rotational constants (GHz): 0.675, 0.371, 0.287

33
C14H16N2O
C 3.1908 -1.8825 2.0202
C 1.9051 -2.1818 1.8510
C 0.7843 -1.1875 1.8365
O 1.3276 0.0983 2.1178
C 0.3629 1.1419 2.1445
C 0.4562 1.9996 0.9200
C -0.5512 2.2161 0.0785
C -0.4387 3.1326 -1.1096
C -0.7430 2.4606 -2.3771
N -0.9894 1.9390 -3.3787
C 0.0273 -1.2175 0.5293
C -1.3505 -1.3926 0.5024
C -2.0634 -1.3213 -0.6910
C -1.4010 -1.0675 -1.8917
N -2.0855 -1.0097 -3.1032
C -0.0070 -0.9189 -1.8702
C 0.6907 -0.9947 -0.6789
H 3.5080 -0.8629 2.1780
H 3.9425 -2.6580 2.0062
H 1.5963 -3.2079 1.6903
H 0.0765 -1.4504 2.6354
H -0.6482 0.7418 2.2489
H 0.5820 1.7422 3.0295
H 1.4228 2.4591 0.7385
H -1.5056 1.7240 0.2299
H 0.5668 3.5468 -1.1753
H -1.1325 3.9699 -1.0151
H -1.8838 -1.5731 1.4285
H -3.1380 -1.4530 -0.6903
H -1.7050 -0.3191 -3.7338
H -3.0776 -0.8737 -2.9961
H 0.5155 -0.7358 -2.7997
H 1.7654 -0.8639 -0.6746

C=C[C@@H](OC/C=C\CC#N)c1ccc(N)cc1, C14H16N2O

Harmonic vibrations (cm^-1): 21, 26, 40, 60, 69, 83, 106, 143, 177, 212, 222, 276, 281, 309, 328, 369, 371, 400, 403, 410, 415, 464, 537, 540, 578, 631, 649, 681, 694, 734, 756, 827, 830, 840, 871, 877, 932, 945, 947, 954, 964, 974, 987, 1005, 1017, 1031, 1034, 1075, 1096, 1144, 1152, 1163, 1198, 1232, 1234, 1288, 1299, 1306, 1309, 1317, 1329, 1347, 1357, 1377, 1418, 1438, 1461, 1473, 1483, 1492, 1560, 1635, 1658, 1675, 1687, 1721, 2293, 3010, 3018, 3058, 3070, 3133, 3140, 3142, 3157, 3169, 3171, 3175, 3191, 3197, 3235, 3567, 3669
Zero-point energy: 170.6 kcal/mol
Entropy at 298.15 K (vibrations below 60 cm^-1 counted as 60): 552.8 J/(mol K)
Rotational constants (GHz): 0.654, 0.329, 0.270

33
C14H16N2O
C -2.0158 1.7370 2.1780
C -1.6624 1.5886 0.9028
C -0.8991 0.4038 0.3864
O -1.6450 -0.2667 -0.6370
C -2.8004 -0.9200 -0.1576
C -2.5697 -2.2020 0.5933
C -1.4939 -2.9887 0.6508
C -0.1761 -2.7952 -0.0550
C 0.9185 -2.6756 0.9116
N 1.7613 -2.5770 1.6973
C 0.4143 0.8182 -0.2194
C 1.5908 0.7373 0.5196
C 2.8002 1.1571 -0.0163
C 2.8593 1.6677 -1.3134
N 4.0633 2.1437 -1.8374
C 1.6801 1.7471 -2.0583
C 0.4743 1.3286 -1.5156
H -2.5394 2.6174 2.5215
H -1.7711 0.9822 2.9146
H -1.9012 2.3482 0.1662
H -0.7109 -0.2831 1.2197
H -3.3790 -0.2463 0.4826
H -3.4120 -1.1280 -1.0373
H -3.4378 -2.5278 1.1571
H -1.5532 -3.8759 1.2695
H -0.1844 -1.9138 -0.6907
H 0.0334 -3.6630 -0.6827
H 1.5712 0.3261 1.5201
H 3.7053 1.0808 0.5719
H 4.1126 2.1246 -2.8422
H 4.8834 1.7314 -1.4249
H 1.7118 2.1409 -3.0662
H -0.4282 1.3824 -2.1086